# Calculated enthalpies of homolysis (isolated molecules, 298.15 K, ±2 kJ/mol)

## CC#CCSCC

bond: radicals formed, enthalpy of homolysis (kJ/mol)
C-S: [CH2]C#CC + CC[S], 257.1
C-S: CC#CC[S] + [CH2]C, 312.8
C-H: CC#C[CH]SCC + [H], 344.5
C-C: [CH2]SCC#CC + [CH3], 347.8
C-H: [CH2]C#CCSCC + [H], 379.3
C-H: CC#CCS[CH]C + [H], 391.7
C-H: [CH2]CSCC#CC + [H], 419.9
C-C: [C]#CC + [CH2]SCC, 484.8
C-C: [CH3] + [C]#CCSCC, 525.5

## CC#CCSCc1ccc(C(F)(F)F)cc1

C-S: [CH2]C#CC + FC(F)(F)c1ccc(C[S])cc1, 268.5
C-S: CC#CC[S] + [CH2]c1ccc(C(F)(F)F)cc1, 270.6
C-H: CC#C[CH]SCc1ccc(C(F)(F)F)cc1 + [H], 353.1
C-H: CC#CCS[CH]c1ccc(C(F)(F)F)cc1 + [H], 355.2
C-H: [CH2]C#CCSCc1ccc(C(F)(F)F)cc1 + [H], 379.8
C-C: [CH2]SCC#CC + FC(F)(F)c1cc[c]cc1, 411.1
C-C: CC#CCSCc1cc[c]cc1 + F[C](F)F, 464.1
C-H: CC#CCSCc1[c]cc(C(F)(F)F)cc1 + [H], 475.6
C-H: CC#CCSCc1c[c]c(C(F)(F)F)cc1 + [H], 477.1
C-C: [C]#CC + [CH2]SCc1ccc(C(F)(F)F)cc1, 492.5
C-F: CC#CCSCc1ccc([C](F)F)cc1 + [F], 498.8
C-C: [CH3] + [C]#CCSCc1ccc(C(F)(F)F)cc1, 526.4